**Calculated conformers (gas phase, atoms numbered as in the SMILES, hydrogens last, from a machine-learned potential, ±0.1 kcal/mol)**

CN(C)Cc1cc(C(F)F)ccc1NO:

conformer,shape,relative energy (kcal/mol)
1,C1-N2-C4-C5 -173°; N2-C4-C5-C6 -124°; C6-C7-C8-F9 -143°; C12-C13-N14-O15 21°; C13-N14-O15-H29 -122°; hydrogen bond N14-H···N2 2.09 Å,0.00
2,C1-N2-C4-C5 64°; N2-C4-C5-C6 -114°; C6-C7-C8-F9 -57°; C12-C13-N14-O15 104°; C13-N14-O15-H29 77°; hydrogen bond O15-H···N2 1.82 Å,1.07
3,C1-N2-C4-C5 57°; N2-C4-C5-C6 -136°; C6-C7-C8-F9 -58°; C12-C13-N14-O15 -140°; C13-N14-O15-H29 -89°; hydrogen bond O15-H···N2 1.85 Å,1.81
4,C1-N2-C4-C5 -57°; N2-C4-C5-C6 136°; C6-C7-C8-F9 -27°; C12-C13-N14-O15 141°; C13-N14-O15-H29 89°; hydrogen bond O15-H···N2 1.85 Å,2.06
5,C1-N2-C4-C5 -177°; N2-C4-C5-C6 -137°; C6-C7-C8-F9 -141°; C12-C13-N14-O15 -43°; C13-N14-O15-H29 124°; hydrogen bond N14-H···N2 2.14 Å,3.34

O=C(CC[C@H]1CCCN1)[C@@]12CCCC[C@@H]1CCCC2:

conformer,shape,relative energy (kcal/mol)
1,O1-C2-C3-C4 32°; C2-C3-C4-C5 83°; C3-C4-C5-C6 -169°; O1-C2-C10-C11 -114°,0.00
2,O1-C2-C3-C4 -35°; C2-C3-C4-C5 -64°; C3-C4-C5-C6 -178°; O1-C2-C10-C11 -125°,0.90
3,O1-C2-C3-C4 -2°; C2-C3-C4-C5 -72°; C3-C4-C5-C6 180°; O1-C2-C10-C11 -93°,1.01
4,O1-C2-C3-C4 19°; C2-C3-C4-C5 67°; C3-C4-C5-C6 60°; O1-C2-C10-C11 -104°,2.02
5,O1-C2-C3-C4 28°; C2-C3-C4-C5 86°; C3-C4-C5-C6 -170°; O1-C2-C10-C11 -106°,2.67

CO[C@](O)(CCCO)CC(=O)O:

conformer,shape,relative energy (kcal/mol)
1,C1-O2-C3-O4 -58°; O2-C3-O4-H16 -61°; O2-C3-C5-C6 88°; C3-C5-C6-C7 -65°; C5-C6-C7-O8 65°; hydrogen bond O4-H···O8 2.03 Å; hydrogen bond O8-H···O2 1.91 Å,0.00
2,C1-O2-C3-O4 -58°; O2-C3-O4-H16 -63°; O2-C3-C5-C6 46°; C3-C5-C6-C7 68°; C5-C6-C7-O8 -69°; hydrogen bond O4-H···O8 1.78 Å,0.36
3,C1-O2-C3-O4 57°; O2-C3-O4-H16 69°; O2-C3-C5-C6 -174°; C3-C5-C6-C7 -179°; C5-C6-C7-O8 65°; hydrogen bond O4-H···O11 1.95 Å,0.74
4,C1-O2-C3-O4 62°; O2-C3-O4-H16 -174°; O2-C3-C5-C6 -167°; C3-C5-C6-C7 -75°; C5-C6-C7-O8 71°; hydrogen bond O4-H···O8 1.76 Å; hydrogen bond O12-H···O4 1.80 Å,2.34
5,C1-O2-C3-O4 -170°; O2-C3-O4-H16 -60°; O2-C3-C5-C6 39°; C3-C5-C6-C7 64°; C5-C6-C7-O8 -66°; hydrogen bond O4-H···O8 1.79 Å,3.03

O=C(Cc1ccccc1)Cc1ccco1:

conformer,shape,relative energy (kcal/mol)
1,O1-C2-C3-C4 -112°; C2-C3-C4-C5 -119°; O1-C2-C10-C11 -139°; C2-C10-C11-C12 -117°,0.00
2,O1-C2-C3-C4 -92°; C2-C3-C4-C5 -127°; O1-C2-C10-C11 136°; C2-C10-C11-C12 -90°,0.42
3,O1-C2-C3-C4 -107°; C2-C3-C4-C5 70°; O1-C2-C10-C11 -119°; C2-C10-C11-C12 86°,0.46

CC(=O)OCSSCc1ccc([N+](=O)[O-])cc1:

conformer,shape,relative energy (kcal/mol)
1,C1-C2-O4-C5 -176°; C2-O4-C5-S6 -73°; O4-C5-S6-S7 -106°; C5-S6-S7-C8 97°; S6-S7-C8-C9 -56°,0.00
2,C1-C2-O4-C5 175°; C2-O4-C5-S6 -85°; O4-C5-S6-S7 121°; C5-S6-S7-C8 -90°; S6-S7-C8-C9 -48°,0.65
3,C1-C2-O4-C5 179°; C2-O4-C5-S6 -170°; O4-C5-S6-S7 -92°; C5-S6-S7-C8 103°; S6-S7-C8-C9 -63°,1.59
4,C1-C2-O4-C5 177°; C2-O4-C5-S6 -80°; O4-C5-S6-S7 -76°; C5-S6-S7-C8 85°; S6-S7-C8-C9 175°,1.64
5,C1-C2-O4-C5 179°; C2-O4-C5-S6 178°; O4-C5-S6-S7 75°; C5-S6-S7-C8 -83°; S6-S7-C8-C9 -57°,1.75

CC(=O)OC[C@](N)(O)C(N)=O:

conformer,shape,relative energy (kcal/mol)
1,C1-C2-O4-C5 178°; C2-O4-C5-C6 95°; O4-C5-C6-N7 -55°; C5-C6-N7-H17 -164°; C5-C6-O8-H19 -98°; hydrogen bond O8-H···O11 2.01 Å,0.00
2,C1-C2-O4-C5 -178°; C2-O4-C5-C6 180°; O4-C5-C6-N7 57°; C5-C6-N7-H17 -168°; C5-C6-O8-H19 -97°; hydrogen bond O8-H···O11 2.02 Å,1.40
3,C1-C2-O4-C5 175°; C2-O4-C5-C6 -84°; O4-C5-C6-N7 7°; C5-C6-N7-H17 179°; C5-C6-O8-H19 -134°; hydrogen bond O8-H···O11 1.91 Å; hydrogen bond N10-H···O3 1.92 Å,1.52
4,C1-C2-O4-C5 -178°; C2-O4-C5-C6 91°; O4-C5-C6-N7 -72°; C5-C6-N7-H17 -15°; C5-C6-O8-H19 140°; hydrogen bond N7-H···O3 2.27 Å; hydrogen bond N7-H···O11 2.17 Å,1.64
5,C1-C2-O4-C5 -180°; C2-O4-C5-C6 180°; O4-C5-C6-N7 -59°; C5-C6-N7-H17 -53°; C5-C6-O8-H19 -99°; hydrogen bond O8-H···O11 2.00 Å,1.65